Reaction enthalpies from bond strengths (calculated, isolated molecules, 298.15 K, bond dissociation enthalpies in kcal/mol, ±0.5 kcal/mol)

COC(CCl)OC + ClCl (chlorine) → COC(Cl)(CCl)OC + Cl (hydrogen chloride): ΔH -33.9 kcal/mol
  broken: C-H in COC(CCl)OC 93.4, Cl-Cl in ClCl (chlorine) 57.8
  formed: C-Cl in COC(Cl)(CCl)OC 82.1, H-Cl in Cl (hydrogen chloride) 103.0

CCC1C=CCC1 + O (water) → OCC1C=CCC1 + C (methane): ΔH 8.1 kcal/mol
  broken: C-C in CCC1C=CCC1 89.7, O-H in O (water) 118.6
  formed: C-O in OCC1C=CCC1 95.5, C-H in C (methane) 104.7

Brc1ccn[nH]1 + Cl (hydrogen chloride) → Clc1cc(Br)[nH]n1 + [H][H] (hydrogen): ΔH 16.9 kcal/mol
  broken: C-H in Brc1ccn[nH]1 117.2, Cl-H in Cl (hydrogen chloride) 103.0
  formed: C-Cl in Clc1cc(Br)[nH]n1 99.2, H-H in [H][H] (hydrogen) 104.1

C=CCOP(=O)(O)OC + OO (hydrogen peroxide) → COP(=O)(O)OCO + C=CO (vinyl alcohol): ΔH -61.7 kcal/mol
  broken: C-C in C=CCOP(=O)(O)OC 100.6, O-O in OO (hydrogen peroxide) 50.1
  formed: C-O in COP(=O)(O)OCO 102.7, C-O in C=CO (vinyl alcohol) 109.7